# Vibrations, calculated (gas phase, harmonic)

## CC[C@H](F)[C@@](C)(CS(C)(=O)=O)c1cccnc1C, C13H20FNO2S

Harmonic vibrations (cm^-1): 55, 57, 62, 70, 80, 102, 158, 185, 186, 203, 216, 223, 230, 246, 267, 271, 296, 305, 333, 342, 351, 356, 392, 441, 460, 477, 502, 517, 530, 576, 620, 638, 693, 734, 755, 771, 784, 820, 830, 860, 927, 941, 964, 970, 980, 986, 991, 996, 999, 1050, 1060, 1083, 1103, 1112, 1136, 1142, 1160, 1171, 1196, 1209, 1250, 1267, 1287, 1296, 1309, 1321, 1340, 1353, 1370, 1407, 1410, 1419, 1422, 1434, 1444, 1459, 1462, 1469, 1478, 1488, 1496, 1504, 1508, 1516, 1517, 1529, 1612, 1632, 3042, 3055, 3058, 3062, 3062, 3073, 3100, 3116, 3125, 3127, 3131, 3133, 3135, 3154, 3163, 3169, 3175, 3185, 3208, 3234
Zero-point energy: 8.659 eV
Entropy at 298.15 K (vibrations below 60 cm^-1 counted as 60): 580.0 J/(mol K)
Rotational constants (GHz): 0.424, 0.385, 0.285

## C#CC=C=CCC(=O)OC, C8H8O2

Harmonic vibrations (cm^-1): 30, 32, 59, 110, 149, 171, 211, 226, 310, 335, 394, 451, 528, 577, 604, 618, 659, 714, 749, 879, 905, 932, 975, 1021, 1080, 1152, 1186, 1196, 1220, 1242, 1299, 1369, 1450, 1464, 1481, 1497, 1509, 1800, 2023, 2165, 3042, 3067, 3123, 3150, 3158, 3168, 3183, 3464
Zero-point energy: 3.727 eV
Entropy at 298.15 K (vibrations below 60 cm^-1 counted as 60): 438.4 J/(mol K)
Rotational constants (GHz): 5.404, 0.423, 0.409

## NCC1=C[C@H](C(=O)O)C1, C6H9NO2

Harmonic vibrations (cm^-1): 33, 70, 104, 163, 238, 248, 314, 382, 408, 484, 592, 624, 687, 756, 767, 857, 890, 895, 952, 973, 1011, 1033, 1100, 1116, 1158, 1181, 1193, 1198, 1222, 1271, 1302, 1387, 1394, 1412, 1476, 1482, 1666, 1682, 1814, 3034, 3066, 3068, 3086, 3131, 3206, 3501, 3585, 3769
Zero-point energy: 4.028 eV
Entropy at 298.15 K (vibrations below 60 cm^-1 counted as 60): 396.5 J/(mol K)
Rotational constants (GHz): 3.879, 0.833, 0.784

## c1cc2c(cn1)SCN2CSc1ncnc2ccncc12, C14H11N5S2

Harmonic vibrations (cm^-1): 19, 27, 38, 75, 97, 120, 145, 163, 174, 203, 237, 259, 331, 373, 398, 401, 413, 426, 463, 466, 490, 527, 539, 554, 567, 588, 594, 664, 685, 714, 739, 753, 776, 792, 818, 820, 838, 856, 859, 899, 928, 948, 962, 976, 989, 1005, 1010, 1048, 1059, 1063, 1114, 1119, 1170, 1192, 1217, 1225, 1251, 1264, 1272, 1285, 1297, 1308, 1320, 1342, 1367, 1389, 1413, 1423, 1442, 1456, 1464, 1496, 1519, 1522, 1582, 1605, 1616, 1623, 1648, 3004, 3094, 3135, 3163, 3163, 3175, 3180, 3187, 3191, 3202, 3219
Zero-point energy: 6.419 eV
Entropy at 298.15 K (vibrations below 60 cm^-1 counted as 60): 548.1 J/(mol K)
Rotational constants (GHz): 0.585, 0.143, 0.130